# Conformers (computed, isolated molecules, atoms numbered as in the SMILES, hydrogens last, machine-learned potential, ±0.1 kcal/mol)

## CC(=O)c1nccnn1

conformer: shape | energy above the lowest (kcal/mol)
1: C1-C2-C4-N5 180° | 0.00
2: C1-C2-C4-N5 -1° | 1.37

## CC(=O)[C@@H]1C[C@@H]2[C@H](S(C)(=O)=O)[C@]2(Nc2ncno2)N1

1: C1-C2-C4-C5 146°; C6-C7-S8-C9 -175°; C7-C12-N13-C14 41°; C12-N13-C14-N15 -10°; hydrogen bond N19-H···O11 2.11 Å | 0.00
2: C1-C2-C4-C5 -43°; C6-C7-S8-C9 -118°; C7-C12-N13-C14 145°; C12-N13-C14-N15 -9° | 0.85
3: C1-C2-C4-C5 149°; C6-C7-S8-C9 70°; C7-C12-N13-C14 43°; C12-N13-C14-N15 175°; hydrogen bond N19-H···O10 2.20 Å | 1.24
4: C1-C2-C4-C5 143°; C6-C7-S8-C9 -132°; C7-C12-N13-C14 145°; C12-N13-C14-N15 -8° | 1.25
5: C1-C2-C4-C5 147°; C6-C7-S8-C9 91°; C7-C12-N13-C14 145°; C12-N13-C14-N15 -10° | 1.43

## CC(=O)[C@@H]1C[C@H]2[C@@H](S(C)(=O)=O)[C@@]2(Nc2ncno2)N1

1: C1-C2-C4-C5 -92°; C6-C7-S8-C9 171°; C7-C12-N13-C14 78°; C12-N13-C14-N15 -21°; hydrogen bond N19-H···O11 2.09 Å | 0.00
2: C1-C2-C4-C5 -160°; C6-C7-S8-C9 170°; C7-C12-N13-C14 83°; C12-N13-C14-N15 -20°; hydrogen bond N19-H···O10 2.12 Å | 0.59
3: C1-C2-C4-C5 -92°; C6-C7-S8-C9 170°; C7-C12-N13-C14 78°; C12-N13-C14-N15 159°; hydrogen bond N19-H···O10 2.10 Å | 1.28
4: C1-C2-C4-C5 -75°; C6-C7-S8-C9 126°; C7-C12-N13-C14 61°; C12-N13-C14-N15 -16° | 3.55

## OCC1C=CNC=C1

1: H9-O1-C2-C3 47°; O1-C2-C3-C4 63° | 0.00
2: H9-O1-C2-C3 -66°; O1-C2-C3-C4 -179° | 0.56
3: H9-O1-C2-C3 -176°; O1-C2-C3-C4 -172° | 1.28
4: H9-O1-C2-C3 180°; O1-C2-C3-C4 61° | 3.16

## O=CC[C@@H](O)[C@@H](O)c1ccc(Cl)cc1

1: O1-C2-C3-C4 -6°; C2-C3-C4-O5 57°; C3-C4-O5-H19 -60°; C3-C4-C6-O7 -64°; C4-C6-O7-H21 -49°; hydrogen bond O5-H···O1 2.05 Å; hydrogen bond O7-H···O5 2.20 Å | 0.00
2: O1-C2-C3-C4 -19°; C2-C3-C4-O5 -65°; C3-C4-O5-H19 105°; C3-C4-C6-O7 -84°; C4-C6-O7-H21 55°; hydrogen bond O5-H···O7 2.08 Å; hydrogen bond O7-H···O1 1.79 Å | 2.10
3: O1-C2-C3-C4 -8°; C2-C3-C4-O5 61°; C3-C4-O5-H19 -65°; C3-C4-C6-O7 -177°; C4-C6-O7-H21 38°; hydrogen bond O5-H···O1 2.11 Å; hydrogen bond O7-H···O5 2.13 Å | 2.31
4: O1-C2-C3-C4 64°; C2-C3-C4-O5 -52°; C3-C4-O5-H19 15°; C3-C4-C6-O7 -61°; C4-C6-O7-H21 -60°; hydrogen bond O5-H···O1 1.96 Å | 2.33
5: O1-C2-C3-C4 -5°; C2-C3-C4-O5 61°; C3-C4-O5-H19 -65°; C3-C4-C6-O7 54°; C4-C6-O7-H21 172°; hydrogen bond O5-H···O1 2.14 Å | 2.40

## O=CC[C@@H](O)[C@H](O)c1ccc(Cl)cc1

1: O1-C2-C3-C4 -5°; C2-C3-C4-O5 60°; C3-C4-O5-H19 -66°; C3-C4-C6-O7 -177°; C4-C6-O7-H21 44°; hydrogen bond O5-H···O1 2.12 Å; hydrogen bond O7-H···O5 2.14 Å | 0.00
2: O1-C2-C3-C4 11°; C2-C3-C4-O5 -57°; C3-C4-O5-H19 55°; C3-C4-C6-O7 -180°; C4-C6-O7-H21 40°; hydrogen bond O5-H···O1 2.06 Å; hydrogen bond O7-H···O5 2.17 Å | 0.94
3: O1-C2-C3-C4 -95°; C2-C3-C4-O5 -56°; C3-C4-O5-H19 169°; C3-C4-C6-O7 -173°; C4-C6-O7-H21 173°; hydrogen bond O5-H···O7 2.13 Å | 1.79
4: O1-C2-C3-C4 -8°; C2-C3-C4-O5 57°; C3-C4-O5-H19 -57°; C3-C4-C6-O7 -67°; C4-C6-O7-H21 -56°; hydrogen bond O5-H···O1 2.03 Å | 2.31
5: O1-C2-C3-C4 -36°; C2-C3-C4-O5 -62°; C3-C4-O5-H19 173°; C3-C4-C6-O7 178°; C4-C6-O7-H21 171°; hydrogen bond O5-H···O7 2.21 Å | 2.62